**Electron affinities of radicals, calculated (gas phase, 298.15 K, ±2 kJ/mol)**

| radical | anion | electron affinity (kJ/mol) |
| --- | --- | --- |
| CN(CC(F)(F)F)C(=O)[CH]CN | CN(CC(F)(F)F)C(=O)[CH-]CN | 193 |
| CN(CC(F)(F)F)C(=O)CC[NH] | CN(CC(F)(F)F)C(=O)CC[NH-] | 126 |
| CS(=O)[CH]P(=O)(O)O | CS(=O)[CH-]P(=O)(O)O | 285 |
| CS(=O)CP([O])(=O)O | CS(=O)CP(=O)([O-])O | 433 |
| COC(=O)C=Cc1cccc([CH]C#N)c1 | COC(=O)C=Cc1cccc([CH-]C#N)c1 | 218 |
| COC(=O)N1CCOC(C[O])C1 | COC(=O)N1CCOC(C[O-])C1 | 216 |
| COC(=O)[CH]NS(=O)(=O)C[N+](=O)[O-] | COC(=O)[CH-]NS(=O)(=O)C[N+](=O)[O-] | 241 |
| COC(=O)C[N]S(=O)(=O)C[N+](=O)[O-] | COC(=O)C[N-]S(=O)(=O)C[N+](=O)[O-] | 382 |
| CON(Cl)C([O])=O | CON(Cl)C(=O)[O-] | 395 |